Bond strengths (calculated, gas phase, 298.15 K, ±0.6 kcal/mol)

**O=C(C=CC1CO1)CCCl**

bond: radicals formed; bond dissociation enthalpy (kcal/mol)
C-H: O=C(C=[C]C1CO1)CCCl + [H]; 110.1
C-H: O=C([C]=CC1CO1)CCCl + [H]; 110.0
C-C: [CH]=CC(=O)CCCl + [CH]1CO1; 107.9
C-H: O=C(C=CC1[CH]O1)CCCl + [H]; 103.6
C-C: O=[C]CCCl + [CH]=CC1CO1; 98.1
C-H: O=C(C=CC1CO1)C[CH]Cl + [H]; 98.0
C-H: O=C([CH]CCl)C=CC1CO1 + [H]; 92.9
C-H: O=C(C=C[C]1CO1)CCCl + [H]; 88.0
C-Cl: [CH2]CC(=O)C=CC1CO1 + [Cl]; 85.5
C-C: O=[C]C=CC1CO1 + [CH2]CCl; 84.0
C-C: [CH2]C(=O)C=CC1CO1 + [CH2]Cl; 82.6

**C#Cc1cncc(Cc2ccccc2)c1**

C-C: [C]#C + [c]1cncc(Cc2ccccc2)c1; 139.6
C-H: [C]#Cc1cncc(Cc2ccccc2)c1 + [H]; 131.3
C-H: C#Cc1[c]c(Cc2ccccc2)cnc1 + [H]; 113.6
C-H: C#Cc1cncc(Cc2cc[c]cc2)c1 + [H]; 113.0
C-H: C#Cc1cncc(Cc2c[c]ccc2)c1 + [H]; 112.6
C-H: C#Cc1cncc(Cc2[c]cccc2)c1 + [H]; 112.6
C-H: C#Cc1[c]ncc(Cc2ccccc2)c1 + [H]; 108.3
C-H: C#Cc1cn[c]c(Cc2ccccc2)c1 + [H]; 107.6
C-C: C#Cc1c[c]cnc1 + [CH2]c1ccccc1; 91.5
C-C: C#Cc1cncc([CH2])c1 + [c]1ccccc1; 91.0
C-H: C#Cc1cncc([CH]c2ccccc2)c1 + [H]; 83.1

**COC(=O)OCc1ccc(N)cc1**

C-H: COC(=O)OCc1c[c]c(N)cc1 + [H]; 113.3
C-H: COC(=O)OCc1[c]cc(N)cc1 + [H]; 112.7
C-N: COC(=O)OCc1cc[c]cc1 + [NH2]; 104.6
C-C: [CH2]OC(=O)OC + Nc1cc[c]cc1; 103.8
C-O: CO[C]=O + Nc1ccc(C[O])cc1; 102.9
C-O: C[O] + Nc1ccc(CO[C]=O)cc1; 101.8
C-H: [CH2]OC(=O)OCc1ccc(N)cc1 + [H]; 99.7
N-H: COC(=O)OCc1ccc([NH])cc1 + [H]; 91.4
C-O: [CH3] + Nc1ccc(COC([O])=O)cc1; 87.5
C-H: COC(=O)O[CH]c1ccc(N)cc1 + [H]; 86.7
C-O: COC([O])=O + [CH2]c1ccc(N)cc1; 76.7